Bond strengths of CS(=O)C=CB(O)O (computed, isolated molecules, 298.15 K, ±0.02 eV)

{"bond": "B-O", "radicals_formed": "CS(=O)C=C[B]O + hydroxyl radical, [OH]", "bond_dissociation_enthalpy_ev": 6.541}
{"bond": "C-B", "radicals_formed": "[CH]=CS(C)=O + O[B]O", "bond_dissociation_enthalpy_ev": 5.146}
{"bond": "O-H", "radicals_formed": "CS(=O)C=CB([O])O + hydrogen atom, [H]", "bond_dissociation_enthalpy_ev": 5.078}
{"bond": "C-H", "radicals_formed": "CS(=O)[C]=CB(O)O + hydrogen atom, [H]", "bond_dissociation_enthalpy_ev": 4.510}
{"bond": "C-H", "radicals_formed": "[CH2]S(=O)C=CB(O)O + hydrogen atom, [H]", "bond_dissociation_enthalpy_ev": 4.446}
{"bond": "C-H", "radicals_formed": "CS(=O)C=[C]B(O)O + hydrogen atom, [H]", "bond_dissociation_enthalpy_ev": 4.425}
{"bond": "C-S", "radicals_formed": "C[S]=O + [CH]=CB(O)O", "bond_dissociation_enthalpy_ev": 2.837}
{"bond": "C-S", "radicals_formed": "methyl radical, [CH3] + O=[S]C=CB(O)O", "bond_dissociation_enthalpy_ev": 2.247}